## Bond strengths (computed, isolated molecules, 298.15 K, machine-learned potential, ±0.02 eV)

### C=Cc1cc(O)cc(C(=O)OC)c1

bond: radicals formed | bond dissociation enthalpy (eV)
- C-C: [CH]=C + COC(=O)c1c[c]cc(O)c1 | 5.036
- C-O: C=Cc1c[c]cc(C(=O)OC)c1 + [OH] | 4.850
- C-C: C=Cc1c[c]cc(O)c1 + CO[C]=O | 4.682
- C-O: C=Cc1cc(O)cc([C]=O)c1 + C[O] | 4.365
- C-O: C=Cc1cc(O)cc(C([O])=O)c1 + [CH3] | 3.806
- C-H: [CH]=Cc1cc(O)cc(C(=O)OC)c1 + [H] | 4.816
- C-H: C=[C]c1cc(O)cc(C(=O)OC)c1 + [H] | 4.501
- C-H: C=Cc1[c]c(O)cc(C(=O)OC)c1 + [H] | 4.952
- O-H: C=Cc1cc([O])cc(C(=O)OC)c1 + [H] | 3.848
- C-H: C=Cc1cc(O)[c]c(C(=O)OC)c1 + [H] | 4.981
- C-H: [CH2]OC(=O)c1cc(O)cc(C=C)c1 + [H] | 4.300
- C-H: C=Cc1[c]c(C(=O)OC)cc(O)c1 + [H] | 4.948

### O=c1cc(CCl)[nH]c(=O)[nH]1

- C-C: O=c1c[c][nH]c(=O)[nH]1 + [CH2]Cl | 4.438
- C-Cl: [CH2]c1cc(=O)[nH]c(=O)[nH]1 + [Cl] | 3.049
- C-H: O=c1[c]c(CCl)[nH]c(=O)[nH]1 + [H] | 5.191
- C-H: O=c1cc([CH]Cl)[nH]c(=O)[nH]1 + [H] | 3.713
- N-H: O=C1C=C(CCl)[N]C(=O)N1 + [H] | 4.384
- N-H: O=C1C=C(CCl)NC(=O)[N]1 + [H] | 5.295

### O=C1CCC(c2ccccc2)CC1

- C-C: O=C1CC[CH]CC1 + [c]1ccccc1 | 4.424
- C-H: O=C1[CH]CC(c2ccccc2)CC1 + [H] | 3.964
- C-H: O=C1C[CH]C(c2ccccc2)CC1 + [H] | 4.275
- C-H: O=C1CC[C](c2ccccc2)CC1 + [H] | 3.849
- C-H: O=C1CCC(c2[c]cccc2)CC1 + [H] | 4.853
- C-H: O=C1CCC(c2c[c]ccc2)CC1 + [H] | 4.880
- C-H: O=C1CCC(c2cc[c]cc2)CC1 + [H] | 4.899

### COC(=O)CC(=C=O)P(C)C

- C-O: [CH3] + CP(C)C(=C=O)CC([O])=O | 3.797
- C-O: C[O] + CP(C)C(=C=O)C[C]=O | 4.346
- C-C: CO[C]=O + [CH2]C(=C=O)P(C)C | 3.596
- C-C: [CH2]C(=O)OC + CP(C)[C]=C=O | 3.250
- C-P: COC(=O)C[C]=C=O + C[P]C | 3.519
- C-P: COC(=O)CC(=C=O)[P]C + [CH3] | 2.994
- C-H: [CH2]OC(=O)CC(=C=O)P(C)C + [H] | 4.321
- C-H: COC(=O)[CH]C(=C=O)P(C)C + [H] | 3.447
- C-H: [CH2]P(C)C(=C=O)CC(=O)OC + [H] | 4.313